Electron affinities of radicals, computed (isolated molecules, 298.15 K, from a machine-learned potential, ±0.02 eV)

radical	anion	electron affinity (eV)
[CH2]S(=O)(=O)c1cc(Br)on1	[CH2-]S(=O)(=O)c1cc(Br)on1	2.857